Relaxed molecules: calculated positions (Å); atoms in the order of the SMILES, hydrogens last

CS(=O)(=O)[C@@H](CCCl)N=O

atom x y z
C1 -1.668 -1.913 0.913
S2 -0.031 -1.546 0.374
O3 0.855 -1.683 1.491
O4 0.221 -2.250 -0.846
C5 -0.083 0.218 -0.003
C6 1.308 0.663 -0.414
C7 1.360 2.143 -0.740
Cl8 0.942 3.140 0.684
N9 -1.023 0.429 -1.147
O10 -2.136 0.720 -0.782
H11 -1.633 -2.959 1.215
H12 -2.366 -1.780 0.092
H13 -1.918 -1.282 1.760
H14 -0.462 0.729 0.882
H15 2.007 0.428 0.387
H16 1.605 0.103 -1.303
H17 0.661 2.410 -1.526
H18 2.362 2.432 -1.039

C5 [C@@H]: H14, C6, N9 clockwise seen from S2

COc1ccc(CC[C@@H](Br)C(F)F)cc1

atom x y z
C1 -3.950 0.300 2.334
O2 -2.812 -0.522 2.509
C3 -1.959 -0.621 1.454
C4 -2.148 0.005 0.225
C5 -1.205 -0.172 -0.785
C6 -0.074 -0.961 -0.601
C7 0.958 -1.094 -1.688
C8 1.796 0.176 -1.861
C9 2.494 0.613 -0.590
Br10 3.857 -0.668 -0.043
C11 3.162 1.965 -0.710
F12 3.965 2.020 -1.798
F13 2.192 2.905 -0.886
C14 0.095 -1.580 0.639
C15 -0.831 -1.417 1.657
H16 -3.662 1.331 2.124
H17 -4.494 0.258 3.271
H18 -4.585 -0.071 1.528
H19 -3.013 0.622 0.040
H20 -1.365 0.319 -1.737
H21 0.472 -1.310 -2.640
H22 1.617 -1.934 -1.468
H23 1.143 1.000 -2.161
H24 2.534 0.040 -2.652
H25 1.799 0.657 0.246
H26 3.747 2.236 0.166
H27 0.968 -2.198 0.810
H28 -0.702 -1.898 2.616

C9 [C@@H]: H25, Br10, C11 clockwise seen from C8

C#CC/C=C\CO

atom x y z
C1 0.794 -3.208 -0.400
C2 0.868 -2.019 -0.582
C3 0.933 -0.573 -0.802
C4 -0.441 0.028 -0.928
C5 -0.939 1.043 -0.218
C6 -0.268 1.783 0.894
O7 -1.027 1.709 2.095
H8 0.737 -4.256 -0.242
H9 1.499 -0.111 0.005
H10 1.493 -0.389 -1.721
H11 -1.068 -0.427 -1.685
H12 -1.952 1.365 -0.427
H13 -0.210 2.845 0.658
H14 0.751 1.429 1.062
H15 -1.172 0.781 2.290

C4=C5 Z: C3 and C6 on the same side